Relaxed molecules, computed positions (pm). Atoms in no particular order

atom	x (pm)	y (pm)	z (pm)
O1	-260.0	3.3	-134.1
O2	-168.4	-226.3	-61.7
H3	205.3	-30.1	196.0
H4	285.2	-82.5	-23.9
P5	-179.5	-71.2	-38.6
H6	-68.1	167.4	-85.8
C7	129.7	143.6	-3.7
C8	8.5	104.8	-41.9
O9	-27.3	-28.8	-29.6
O10	-224.7	-62.5	111.9
Si11	254.9	27.4	69.6
H12	-166.5	-248.5	-155.3
H13	151.8	248.5	-18.6
H14	378.6	103.3	96.4
H15	-319.4	-48.3	119.7

Bonds of each atom but hydrogen, with their lengths:
O1: P5 145.4
O2: P5 157.2, H12 96.2
P5: O1 145.4, O2 157.2, O9 158.3, O10 157.4
C7: C8 132.9, Si11 185.9, H13 108.2
C8: H6 108.2, C7 132.9, O9 138.9
O9: P5 158.3, C8 138.9
O10: P5 157.4, H15 96.1
Si11: H3 147.5, H4 147.4, C7 185.9, H14 147.6

Double bonds: O1=P5, C7=C8

C8=C7 Z: O9 and Si11 on the same side

SMILES: O=P(O)(O)O/C=C\[SiH3]

Atoms in the order of the SMILES: O1, P5, O10, O2, O9, C8, C7, Si11


atom	x (pm)	y (pm)	z (pm)
O1	-8.0	-190.1	-57.7
O2	-11.7	31.3	-148.5
F3	-94.9	200.7	91.4
H4	131.3	121.6	-17.4
C5	-47.6	76.2	93.4
C6	47.7	52.7	-20.3
F7	-153.2	-6.3	90.9
H8	-91.1	-167.6	-15.0
F9	15.2	58.3	209.7
H10	153.0	-100.6	-137.2
C11	59.2	-76.2	-89.3

Bonds of each atom but hydrogen, with their lengths:
O1: H8 96.1, C11 136.0
O2: C6 142.9, C11 141.7
F3: C5 133.2
C5: F3 133.2, C6 150.2, F7 134.0, F9 133.4
C6: O2 142.9, H4 108.4, C5 150.2, C11 146.7
F7: C5 134.0
F9: C5 133.4
C11: O1 136.0, O2 141.7, C6 146.7, H10 108.1

SMILES: O[C@H]1O[C@H]1C(F)(F)F

Atoms in the order of the SMILES: O1, C11, O2, C6, C5, F3, F9, F7


atom	x (pm)	y (pm)	z (pm)
H1	403.3	170.9	25.5
C2	232.3	104.5	146.7
N3	-43.5	12.7	-78.9
H4	273.1	115.1	245.9
C5	-149.7	95.9	-101.6
H6	-130.1	-145.9	-182.3
H7	26.8	-179.9	-108.4
O8	-164.4	-130.7	127.4
H9	-200.3	273.5	-95.4
C10	-68.2	-128.4	-94.5
O11	-119.9	224.3	-75.3
C12	302.4	134.1	33.2
S13	209.9	107.3	-108.0
H14	27.3	29.8	193.0
C15	100.5	58.8	119.3
C16	74.4	55.6	-14.7
O17	-257.0	58.5	-142.9
C18	-138.4	-188.3	25.5
H19	-211.4	-350.4	82.6
O20	-167.1	-317.7	3.3

Bonds of each atom but hydrogen, with their lengths:
C2: H4 107.8, C12 136.6, C15 142.2
N3: C5 136.8, C10 144.1, C16 140.9
C5: N3 136.8, O11 134.4, O17 120.9
O8: C18 119.9
C10: N3 144.1, H6 108.8, H7 109.0, C18 151.4
O11: C5 134.4, H9 96.4
C12: H1 107.7, C2 136.6, S13 170.9
S13: C12 170.9, C16 172.4
C15: C2 142.2, H14 107.8, C16 136.6
C16: N3 140.9, S13 172.4, C15 136.6
O17: C5 120.9
C18: O8 119.9, C10 151.4, O20 134.4
O20: C18 134.4, H19 96.5

Double bonds: C5=O17, O8=C18
Aromatic bonds: C2:C12, C2:C15, C12:S13, S13:C16, C15:C16

SMILES: O=C(O)CN(C(=O)O)c1cccs1

Atoms in the order of the SMILES: O8, C18, O20, C10, N3, C5, O17, O11, C16, C15, C2, C12, S13


atom	x (pm)	y (pm)	z (pm)
H1	-117.1	234.4	23.2
C2	-98.0	-114.7	45.7
H3	100.3	290.2	-346.8
C4	2.1	-162.0	150.3
C5	-128.0	30.4	69.7
O6	-34.9	-213.8	253.1
H7	-183.1	51.6	160.5
H8	-188.6	-173.7	58.0
O9	85.6	203.3	-308.9
H10	177.9	-203.2	37.8
C11	-15.5	124.1	-130.4
C12	147.4	-137.5	119.4
N13	13.6	232.2	-192.8
H14	-57.9	-131.1	-54.2
C15	-90.4	134.0	-6.8
H16	208.1	-158.0	206.9
H17	162.3	-34.9	86.1
H18	16.2	28.5	-170.9

Bonds of each atom but hydrogen, with their lengths:
C2: C4 152.3, C5 150.1, H8 108.8, H14 108.9
C4: C2 152.3, O6 120.9, C12 150.6
C5: C2 150.1, H7 108.3, C15 134.2
O6: C4 120.9
O9: H3 95.9, N13 139.6
C11: N13 128.2, C15 144.9, H18 108.6
C12: C4 150.6, H10 109.1, H16 108.4, H17 108.9
N13: O9 139.6, C11 128.2
C15: H1 108.1, C5 134.2, C11 144.9

Double bonds: C4=O6, C5=C15, C11=N13

C5=C15 Z: C2 and C11 on the same side
C11=N13 E: C15 and O9 on opposite sides

SMILES: CC(=O)C/C=C\C=N\O

Atoms in the order of the SMILES: C12, C4, O6, C2, C5, C15, C11, N13, O9